## Proton affinities, calculated (gas phase, 298.15 K, from a machine-learned potential, ±0.02 eV)

### C#CC1CCN(C(F)(F)F)CC1

{"ion_formed": "C#CC1CC[NH+](C(F)(F)F)CC1", "atom": "N", "proton_affinity_ev": 8.996}

### C#CC1CCN(C(N)=O)CC1

{"ion_formed": "C#CC1CCN(C(N)=[OH+])CC1", "atom": "O", "proton_affinity_ev": 9.513}

### C#CC1CCN(C2CC2)CC1

{"ion_formed": "C#CC1CC[NH+](C2CC2)CC1", "atom": "N", "proton_affinity_ev": 10.008}

### C#CC1CCN(C=C)CC1

{"ion_formed": "C#CC1CC[NH+](C=C)CC1", "atom": "N", "proton_affinity_ev": 9.621}

### C#CC1CCN(C=O)CC1

{"ion_formed": "C#CC1CCN(C=[OH+])CC1", "atom": "O", "proton_affinity_ev": 9.361}

### C#CC1CCN(CC)CC1

{"ion_formed": "C#CC1CC[NH+](CC)CC1", "atom": "N", "proton_affinity_ev": 10.115}

### C#CC1CCN(CN)CC1

{"ion_formed": "C#CC1CC[NH+](CN)CC1", "atom": "N", "proton_affinity_ev": 10.186}
{"ion_formed": "C#CC1CCN(C[NH3+])CC1", "atom": "N", "proton_affinity_ev": 9.653}

### C#CC1CCN(F)CC1

{"ion_formed": "C#CC1CC[NH+](F)CC1", "atom": "N", "proton_affinity_ev": 9.187}

### C#CC1CCN(N(C)C)CC1

{"ion_formed": "C#CC1CC[NH+](N(C)C)CC1", "atom": "N", "proton_affinity_ev": 9.983}
{"ion_formed": "C#CC1CCN([NH+](C)C)CC1", "atom": "N", "proton_affinity_ev": 9.916}

### C#CC1CCN(NC(C)=O)CC1

{"ion_formed": "C#CC1CC[NH+](NC(C)=O)CC1", "atom": "N", "proton_affinity_ev": 9.752}
{"ion_formed": "C#CC1CCN(NC(C)=[OH+])CC1", "atom": "O", "proton_affinity_ev": 9.427}

### C#CC1CCN(OC(C)=O)CC1

{"ion_formed": "C#CC1CC[NH+](OC(C)=O)CC1", "atom": "N", "proton_affinity_ev": 9.801}
{"ion_formed": "C#CC1CCN([OH+]C(C)=O)CC1", "atom": "O", "proton_affinity_ev": 8.087}

### C#CC1CCN(S)CC1

{"ion_formed": "C#CC1CC[NH+](S)CC1", "atom": "N", "proton_affinity_ev": 9.401}
{"ion_formed": "C#CC1CCN([SH2+])CC1", "atom": "S", "proton_affinity_ev": 8.386}